Computed positions (Å) and forces (eV/Å, ±0.009), one bond to hydrogen stretched or pressed. Atoms in the order of the SMILES, hydrogens last

molecule                        bond     relaxed length (Å)  length (Å)  force on H, away from its neighbour (eV/Å)  energy above the relaxed shape (eV)
COCc1cccc(/C=C/S)c1             C10–H22  1.083               0.953       6.636                                       0.378
CS(=O)(=O)C(=O)C(=O)C(N)=O      C1–H12   1.085               1.194       -2.736                                      0.164
CC(=O)COC(=O)CC=[N+]=[N-]       C8–H18   1.089               1.003       3.720                                       0.149
C=C(/C=C/S)P(C)C                S5–H13   1.339               1.472       -2.484                                      0.187
CC(=O)Cc1ccc(-c2ccc(C#N)cc2)s1  C11–H26  1.081               1.405       -4.830                                      1.054
C=C(C)[C@H]1CC[C@@H](C#CC)C1=O  C4–H18   1.095               1.314       -3.751                                      0.505
COCCOCOCC(C)(C)C                C8–H22   1.097               1.317       -3.638                                      0.493

# COCc1cccc(/C=C/S)c1

atom x y z Fx Fy Fz
C1 -1.535 2.607 -1.070 -0.008 0.006 -0.009
O2 -0.170 2.499 -1.415 -0.007 0.010 0.005
C3 0.657 2.409 -0.274 0.012 -0.013 -0.013
C4 0.507 1.103 0.469 -0.014 -0.025 0.000
C5 0.454 1.074 1.860 0.009 0.024 0.006
C6 0.343 -0.141 2.527 -0.007 -0.001 0.003
C7 0.271 -1.325 1.806 -0.009 -0.010 -0.025
C8 0.309 -1.317 0.407 0.006 0.000 0.007
C9 0.215 -2.595 -0.305 -0.011 -0.152 0.099
C10 0.165 -2.747 -1.634 -0.154 -5.002 3.961
S11 0.050 -4.251 -2.515 -0.001 -0.082 0.052
C12 0.436 -0.087 -0.245 -0.002 0.005 -0.006
H13 -1.713 3.503 -0.467 0.003 -0.012 -0.006
H14 -1.879 1.733 -0.512 -0.002 0.003 -0.005
H15 -2.094 2.683 -1.999 0.009 0.000 0.016
H16 1.676 2.514 -0.644 0.005 0.001 -0.001
H17 0.456 3.243 0.409 -0.005 0.018 0.010
H18 0.496 2.000 2.419 -0.001 -0.012 -0.006
H19 0.301 -0.166 3.607 0.005 0.003 -0.004
H20 0.173 -2.269 2.326 0.006 -0.001 0.006
H21 0.176 -3.479 0.323 0.004 0.023 0.021
H22 0.189 -1.997 -2.221 0.165 5.228 -4.083
H23 0.047 -5.059 -1.448 -0.001 0.002 -0.016
H24 0.470 -0.036 -1.326 -0.002 -0.009 -0.014

# CS(=O)(=O)C(=O)C(=O)C(N)=O

atom x y z Fx Fy Fz
C1 0.138 -0.134 -2.413 2.199 -0.173 1.166
S2 -1.061 0.479 -1.282 0.047 -0.050 -0.011
O3 -0.567 1.659 -0.631 0.001 0.051 0.035
O4 -2.349 0.459 -1.902 0.036 -0.008 0.007
C5 -1.050 -0.806 0.049 -0.016 0.016 -0.012
O6 -1.440 -1.918 -0.131 0.001 -0.014 -0.003
C7 -0.557 -0.272 1.404 0.034 -0.007 -0.025
O8 -1.297 -0.071 2.327 -0.018 0.010 0.030
C9 0.953 -0.078 1.443 -0.041 0.023 0.073
N10 1.410 0.469 2.574 0.028 -0.006 -0.023
O11 1.604 -0.442 0.480 0.049 -0.020 -0.025
H12 1.183 -0.222 -1.843 -2.409 0.198 -1.283
H13 -0.207 -1.094 -2.787 0.057 -0.019 0.030
H14 0.183 0.598 -3.218 0.060 -0.001 0.038
H15 2.392 0.643 2.684 -0.022 -0.001 0.002
H16 0.759 0.723 3.295 -0.007 0.005 0.001

# CC(=O)COC(=O)CC=[N+]=[N-]

atom x y z Fx Fy Fz
C1 0.110 -2.704 -1.566 -0.015 0.004 -0.040
C2 0.199 -1.314 -1.001 -0.008 0.005 0.018
O3 1.242 -0.764 -0.747 -0.005 -0.001 -0.007
C4 -1.137 -0.628 -0.757 0.021 0.018 -0.046
O5 -0.971 0.604 -0.082 -0.001 0.014 0.003
C6 -0.595 0.477 1.211 0.058 -0.073 0.068
O7 -0.576 -0.574 1.795 -0.013 -0.005 -0.023
C8 -0.165 1.812 1.764 2.284 -2.499 0.957
C9 1.211 2.153 1.268 0.071 -0.052 0.058
N10 1.335 2.630 0.066 -0.011 0.013 0.005
N11 1.417 3.090 -0.971 0.005 0.003 -0.025
H12 -0.635 -2.758 -2.360 0.014 -0.002 0.017
H13 1.081 -3.012 -1.940 0.006 0.000 0.003
H14 -0.203 -3.382 -0.773 -0.005 -0.006 0.013
H15 -1.596 -0.392 -1.716 0.005 -0.003 0.024
H16 -1.793 -1.297 -0.200 -0.012 -0.015 0.012
H17 -0.153 1.744 2.848 0.044 -0.038 0.016
H18 -0.823 2.515 1.485 -2.425 2.623 -1.039
H19 2.109 1.740 1.696 -0.011 0.013 -0.015

# C=C(/C=C/S)P(C)C

atom x y z Fx Fy Fz
C1 1.490 -0.672 1.199 0.041 -0.007 0.015
C2 0.293 -0.453 0.629 -0.025 0.003 -0.018
C3 -0.872 -0.223 1.485 -0.006 0.000 -0.051
C4 -2.143 -0.187 1.056 0.025 0.011 0.084
S5 -3.568 0.088 2.027 1.162 0.313 2.125
P6 0.015 -0.490 -1.181 0.009 -0.004 0.005
C7 1.724 -0.641 -1.822 0.003 0.022 0.017
C8 -0.237 1.310 -1.475 0.004 0.015 -0.012
H9 2.385 -0.855 0.624 -0.013 0.005 0.005
H10 1.589 -0.684 2.278 -0.003 0.001 -0.013
H11 -0.664 -0.078 2.541 -0.008 -0.001 0.014
H12 -2.384 -0.357 0.013 -0.017 -0.003 0.002
H13 -2.870 0.277 3.309 -1.166 -0.323 -2.169
H14 1.677 -0.515 -2.903 0.008 -0.002 -0.010
H15 2.394 0.113 -1.407 -0.013 -0.014 -0.007
H16 2.121 -1.633 -1.617 0.000 -0.011 0.003
H17 0.565 1.903 -1.036 0.000 -0.005 -0.006
H18 -1.187 1.630 -1.053 -0.001 0.003 0.008
H19 -0.267 1.485 -2.551 -0.004 -0.002 0.009

# CC(=O)Cc1ccc(-c2ccc(C#N)cc2)s1

atom x y z Fx Fy Fz
C1 1.058 -3.095 -2.828 -0.017 -0.007 -0.014
C2 0.714 -3.894 -1.600 0.042 -0.029 0.011
O3 1.437 -4.762 -1.168 -0.029 0.020 -0.009
C4 -0.606 -3.568 -0.909 -0.013 0.003 0.004
C5 -0.786 -2.108 -0.641 0.013 0.006 0.001
C6 -1.627 -1.225 -1.259 -0.019 -0.014 -0.015
C7 -1.485 0.105 -0.786 -0.014 0.032 -0.015
C8 -0.530 0.229 0.190 0.018 -0.028 0.038
C9 -0.128 1.436 0.914 -0.014 0.097 -0.045
C10 0.458 1.361 2.182 0.144 -0.117 0.320
C11 0.826 2.510 2.863 1.735 -0.323 3.800
C12 0.607 3.761 2.285 0.148 0.115 0.336
C13 0.978 4.953 2.990 -0.006 -0.014 -0.020
N14 1.276 5.917 3.559 0.000 0.005 -0.003
C15 0.024 3.850 1.019 0.001 -0.110 -0.002
C16 -0.331 2.697 0.341 -0.010 0.005 -0.018
S17 0.194 -1.303 0.523 -0.001 0.011 0.002
H18 0.207 -3.053 -3.509 0.006 0.001 0.005
H19 1.916 -3.538 -3.322 0.003 0.004 0.001
H20 1.287 -2.069 -2.541 0.003 0.009 0.002
H21 -0.652 -4.158 0.005 0.002 -0.003 -0.003
H22 -1.416 -3.893 -1.566 -0.002 -0.002 0.000
H23 -2.332 -1.524 -2.021 0.012 0.005 0.013
H24 -2.087 0.933 -1.131 0.008 -0.014 0.006
H25 0.613 0.397 2.646 -0.012 0.009 -0.019
H26 1.409 2.424 4.138 -2.000 0.325 -4.384
H27 -0.134 4.820 0.572 0.004 0.015 0.008
H28 -0.755 2.772 -0.650 -0.002 0.000 0.000

# C=C(C)[C@H]1CC[C@@H](C#CC)C1=O

atom x y z Fx Fy Fz
C1 2.828 -0.090 1.974 0.066 -0.048 0.076
C2 1.698 -0.212 1.276 0.145 0.231 -0.009
C3 0.856 -1.453 1.329 -0.019 0.013 -0.038
C4 1.205 0.910 0.407 1.792 2.499 0.474
C5 1.161 0.644 -1.104 0.114 0.199 0.050
C6 0.096 1.615 -1.621 0.015 0.030 -0.008
C7 -1.015 1.523 -0.566 0.028 -0.024 -0.012
C8 -1.834 0.325 -0.747 -0.030 -0.039 -0.009
C9 -2.458 -0.701 -0.873 0.019 0.034 -0.002
C10 -3.232 -1.929 -1.022 0.003 -0.016 0.038
C11 -0.225 1.350 0.745 0.160 0.213 0.045
O12 -0.657 1.545 1.849 -0.030 -0.040 0.005
H13 3.414 0.819 1.942 -0.024 -0.014 -0.011
H14 3.188 -0.894 2.601 -0.008 0.005 -0.015
H15 -0.141 -1.221 1.704 -0.026 -0.001 0.005
H16 0.734 -1.895 0.339 -0.008 0.000 0.006
H17 1.306 -2.196 1.983 0.011 0.017 -0.004
H18 1.947 1.972 0.626 -2.175 -2.993 -0.622
H19 2.132 0.787 -1.573 -0.017 -0.013 -0.001
H20 0.841 -0.380 -1.297 -0.014 -0.023 0.044
H21 0.493 2.633 -1.634 -0.004 -0.026 0.008
H22 -0.260 1.372 -2.619 0.000 -0.012 0.002
H23 -1.645 2.408 -0.503 0.005 -0.001 0.012
H24 -2.809 -2.726 -0.412 -0.009 0.016 -0.015
H25 -3.238 -2.259 -2.058 0.000 -0.007 -0.019
H26 -4.262 -1.772 -0.707 0.001 0.001 -0.001

# COCCOCOCC(C)(C)C

atom x y z Fx Fy Fz
C1 -1.231 2.223 2.645 -0.007 0.025 -0.016
O2 -1.195 1.575 1.396 -0.006 -0.001 -0.003
C3 -2.049 2.199 0.464 0.011 -0.034 -0.018
C4 -1.885 1.522 -0.869 -0.019 0.050 -0.004
O5 -0.626 1.893 -1.407 0.004 -0.024 0.015
C6 -0.130 0.970 -2.335 -0.024 0.104 -0.054
O7 0.117 -0.284 -1.782 0.382 0.011 0.206
C8 1.112 -0.254 -0.764 2.462 0.636 -1.464
C9 1.205 -1.622 -0.105 0.272 0.053 -0.165
C10 2.253 -1.527 1.001 0.028 -0.018 -0.015
C11 -0.147 -1.990 0.502 -0.043 0.027 0.017
C12 1.625 -2.672 -1.129 -0.004 -0.049 0.019
H13 -2.239 2.203 3.072 -0.004 0.000 0.000
H14 -0.553 1.693 3.306 0.014 -0.013 0.017
H15 -0.909 3.265 2.557 -0.001 -0.010 0.003
H16 -1.799 3.262 0.371 0.003 0.017 0.001
H17 -3.093 2.118 0.791 -0.003 -0.001 0.002
H18 -2.687 1.836 -1.546 0.012 -0.008 0.010
H19 -1.936 0.441 -0.732 -0.004 -0.017 0.002
H20 0.788 1.422 -2.720 0.008 -0.044 0.015
H21 -0.843 0.799 -3.144 -0.009 -0.009 0.016
H22 2.269 0.071 -1.302 -3.190 -0.858 1.525
H23 0.849 0.500 -0.017 0.182 0.103 -0.113
H24 2.370 -2.493 1.493 -0.012 0.005 0.009
H25 3.225 -1.234 0.598 -0.030 -0.002 -0.001
H26 1.960 -0.794 1.754 0.000 0.007 0.012
H27 -0.901 -2.105 -0.275 -0.009 0.001 -0.010
H28 -0.484 -1.215 1.193 -0.005 0.000 0.001
H29 -0.071 -2.932 1.047 0.015 0.021 -0.011
H30 2.608 -2.440 -1.542 -0.013 0.018 0.009
H31 1.679 -3.657 -0.662 -0.005 0.011 -0.004
H32 0.911 -2.719 -1.950 -0.002 -0.001 0.000